Calculated positions (Å) and forces (eV/Å, ±0.009), distorted molecules. Atoms in the order of the SMILES, hydrogens last

BCC(=O)OC

Energy above the relaxed shape: 0.545 eV

atom  x (Å)   y (Å)   z (Å)   Fx (eV/Å)  Fy (eV/Å)  Fz (eV/Å)
B1    0.800   2.087   -0.107  0.005      -0.024     0.004
C2    0.588   0.945   0.940   -0.008     -0.009     -0.011
C3    0.362   -0.407  0.345   0.048      0.028      0.031
O4    1.197   -1.267  0.229   0.012      -0.037     -0.019
O5    -0.903  -0.540  -0.096  -0.216     -0.099     -0.106
C6    -1.173  -1.785  -0.748  -3.418     0.255      -0.891
H7    0.619   1.908   -1.268  -0.004     0.002      -0.007
H8    1.125   3.161   0.282   0.004      0.016      0.006
H9    -0.292  1.250   1.517   -0.005     0.003      0.006
H10   1.424   0.902   1.638   -0.009     -0.002     -0.008
H11   -0.539  -1.896  -1.624  -0.177     0.033      -0.070
H12   -2.426  -1.736  -1.090  3.960      -0.174     1.074
H13   -0.990  -2.615  -0.071  -0.194     0.008      -0.010

CO/C=C/C(F)F

Energy above the relaxed shape: 0.175 eV

atom  x (Å)   y (Å)   z (Å)   Fx (eV/Å)  Fy (eV/Å)  Fz (eV/Å)
C1    1.237   1.275   -1.213  1.389      -0.020     -2.043
O2    0.460   0.203   -1.709  -0.589     -0.328     1.042
C3    -0.259  -0.441  -0.743  0.435      -0.115     -2.251
C4    -0.294  -0.203  0.542   0.609      0.742      1.602
C5    -1.106  -1.074  1.408   1.186      1.888      1.931
F6    -0.308  -1.675  2.372   -0.503     0.137      -0.693
F7    -1.987  -0.293  2.124   0.063      -0.380     -0.190
H8    1.739   1.668   -2.130  -0.424     -0.076     0.848
H9    2.028   0.937   -0.551  -0.110     -0.126     0.322
H10   0.638   2.038   -0.776  -0.514     0.548      0.469
H11   -0.825  -1.234  -1.199  -0.164     -0.216     -0.013
H12   0.284   0.600   1.025   -0.441     -0.584     -0.229
H13   -1.647  -1.797  0.897   -0.942     -1.470     -0.794